**Heats of reaction (calculated, isolated molecules, 298.15 K, ±0.03 eV)**

reaction: ΔH (eV)
CC(C)c1nc(CN)co1 + methane, C → methylamine, CN + Cc1coc(C(C)C)n1: 0.192
N#CCC1=CC([N+](=O)[O-])C1 + bromine, BrBr → N#CCC1(Br)CC([N+](=O)[O-])C1Br: -1.328
C#CN1CCC(Cc2ccccc2)C1 + nitric acid, O[N+](=O)[O-] → C#CN1CCC(Cc2ccc([N+](=O)[O-])cc2)C1 + water, O: -1.330